**Reaction energies (calculated, gas phase, 298.15 K, ±0.03 eV)**

reaction	type	ΔH (eV)	ΔG (eV)
C=CC1CCCC(OC)O1 + [H][H] (hydrogen) = CCC1CCCC(OC)O1	hydrogenation of the C=C bond	-1.380	-0.994
C=CC1CCCC(OC)O1 + Cl (hydrogen chloride) = COC1CCCC(C(C)Cl)O1	addition of hydrogen chloride to the C=C bond	-0.808	-0.329
C=CC1CCCC(OC)O1 + Br (hydrogen bromide) = COC1CCCC(CCBr)O1	addition of hydrogen bromide to the C=C bond	-0.754	-0.299
C=CC1CCCC(OC)O1 + BrBr (bromine) = COC1CCCC(C(Br)CBr)O1	addition of bromine to the C=C bond	-1.245	-0.739
C=CC1CCCC(S(C)(=O)=O)O1 + Cl (hydrogen chloride) = CC(Cl)C1CCCC(S(C)(=O)=O)O1	addition of hydrogen chloride to the C=C bond	-0.774	-0.289
C=CC1CCCC(S(C)(=O)=O)O1 + Cl (hydrogen chloride) = CS(=O)(=O)C1CCCC(CCCl)O1	addition of hydrogen chloride to the C=C bond	-0.722	-0.244
C=CC1CCCC(S(C)(=O)=O)O1 + C (methane) = C=C (ethylene) + CC1CCCC(S(C)(=O)=O)O1	exchange of groups with methane	0.152	0.120
C=CC1CCCC(SC)O1 + Br (hydrogen bromide) = CSC1CCCC(C(C)Br)O1	addition of hydrogen bromide to the C=C bond	-0.826	-0.353
C=CC1CCCC(SC)O1 + ClCl (chlorine) = C=CC1OC(SC)CCC1Cl + Cl (hydrogen chloride)	chlorination of a saturated carbon	-1.281	-1.271
C=CC1CCCC(SC)O1 + ClCl (chlorine) = C=CC1CCCC(Cl)(SC)O1 + Cl (hydrogen chloride)	chlorination of a saturated carbon	-1.367	-1.323
C=CC1CCCC(SC)O1 + OO (hydrogen peroxide) = C=CC1CCCC(S(C)=O)O1 + O (water)	oxidation of the sulfur atom with hydrogen peroxide	-2.182	-2.117